Conformers, calculated (isolated molecules, atoms numbered as in the SMILES, hydrogens last, ±0.004 eV):

C[P@](CC(F)(F)F)[C@H]1CCCO[C@@H]1CN

| conformer | shape | energy above the lowest (eV) |
| --- | --- | --- |
| 1 | C1-P2-C3-C4 109°; P2-C3-C4-F5 -176°; C1-P2-C8-C9 -88°; O12-C13-C14-N15 -67°; C13-C14-N15-H31 175°; P2 on C8 equatorial; C14 on C13 equatorial | 0.000 |
| 2 | C1-P2-C3-C4 -40°; P2-C3-C4-F5 74°; C1-P2-C8-C9 145°; O12-C13-C14-N15 55°; C13-C14-N15-H31 66°; P2 on C8 equatorial; C14 on C13 equatorial | 0.017 |
| 3 | C1-P2-C3-C4 91°; P2-C3-C4-F5 64°; C1-P2-C8-C9 54°; O12-C13-C14-N15 56°; C13-C14-N15-H31 68°; P2 on C8 equatorial; C14 on C13 equatorial | 0.017 |
| 4 | C1-P2-C3-C4 78°; P2-C3-C4-F5 -63°; C1-P2-C8-C9 141°; O12-C13-C14-N15 60°; C13-C14-N15-H31 -60°; P2 on C8 equatorial; C14 on C13 equatorial | 0.033 |

C[P@](CC(F)(F)F)[C@@H]1CCCO[C@H]1CN

| conformer | shape | energy above the lowest (eV) |
| --- | --- | --- |
| 1 | C1-P2-C3-C4 99°; P2-C3-C4-F5 -175°; C1-P2-C8-C9 -44°; O12-C13-C14-N15 64°; C13-C14-N15-H31 -56°; P2 on C8 equatorial; C14 on C13 equatorial | 0.000 |
| 2 | C1-P2-C3-C4 92°; P2-C3-C4-F5 -56°; C1-P2-C8-C9 -45°; O12-C13-C14-N15 -60°; C13-C14-N15-H31 179°; P2 on C8 equatorial; C14 on C13 equatorial | 0.098 |
| 3 | C1-P2-C3-C4 -178°; P2-C3-C4-F5 -174°; C1-P2-C8-C9 50°; O12-C13-C14-N15 65°; C13-C14-N15-H31 -67°; P2 on C8 equatorial; C14 on C13 equatorial | 0.130 |

C[P@](CC(F)(F)F)[C@@H]1CCCO[C@@H]1CN

| conformer | shape | energy above the lowest (eV) |
| --- | --- | --- |
| 1 | C1-P2-C3-C4 79°; P2-C3-C4-F5 178°; C1-P2-C8-C9 -76°; O12-C13-C14-N15 58°; C13-C14-N15-H31 -173°; P2 on C8 equatorial; C14 on C13 axial | 0.000 |
| 2 | C1-P2-C3-C4 -47°; P2-C3-C4-F5 63°; C1-P2-C8-C9 -72°; O12-C13-C14-N15 52°; C13-C14-N15-H31 67°; P2 on C8 equatorial; C14 on C13 axial | 0.035 |
| 3 | C1-P2-C3-C4 84°; P2-C3-C4-F5 -179°; C1-P2-C8-C9 30°; O12-C13-C14-N15 52°; C13-C14-N15-H31 -47°; P2 on C8 equatorial; C14 on C13 axial | 0.036 |
| 4 | C1-P2-C3-C4 149°; P2-C3-C4-F5 180°; C1-P2-C8-C9 -66°; O12-C13-C14-N15 56°; C13-C14-N15-H31 -174°; P2 on C8 equatorial; C14 on C13 axial | 0.044 |
| 5 | C1-P2-C3-C4 92°; P2-C3-C4-F5 -177°; C1-P2-C8-C9 -64°; O12-C13-C14-N15 149°; C13-C14-N15-H31 69°; P2 on C8 equatorial; C14 on C13 axial | 0.057 |

C[P@](CC(F)(F)F)c1cc(Br)nnn1

| conformer | shape | energy above the lowest (eV) |
| --- | --- | --- |
| 1 | C1-P2-C3-C4 -35°; P2-C3-C4-F5 -170°; C1-P2-C8-C9 -26° | 0.000 |
| 2 | C1-P2-C3-C4 178°; P2-C3-C4-F5 57°; C1-P2-C8-C9 -131° | 0.010 |
| 3 | C1-P2-C3-C4 89°; P2-C3-C4-F5 -177°; C1-P2-C8-C9 -32° | 0.017 |
| 4 | C1-P2-C3-C4 -40°; P2-C3-C4-F5 -171°; C1-P2-C8-C9 162° | 0.060 |

C[P@](CC(F)(F)F)c1nncc2c(S(N)(=O)=O)cccc12

| conformer | shape | energy above the lowest (eV) |
| --- | --- | --- |
| 1 | C1-P2-C3-C4 177°; P2-C3-C4-F5 176°; C1-P2-C8-N9 46°; C12-C13-S14-N15 65°; C13-S14-N15-H28 -133° | 0.000 |
| 2 | C1-P2-C3-C4 177°; P2-C3-C4-F5 -65°; C1-P2-C8-N9 43°; C12-C13-S14-N15 -64°; C13-S14-N15-H28 132° | 0.009 |
| 3 | C1-P2-C3-C4 86°; P2-C3-C4-F5 -179°; C1-P2-C8-N9 55°; C12-C13-S14-N15 -64°; C13-S14-N15-H28 133° | 0.037 |
| 4 | C1-P2-C3-C4 176°; P2-C3-C4-F5 -64°; C1-P2-C8-N9 44°; C12-C13-S14-N15 -180°; C13-S14-N15-H28 -116° | 0.058 |
| 5 | C1-P2-C3-C4 -59°; P2-C3-C4-F5 -63°; C1-P2-C8-N9 -4°; C12-C13-S14-N15 -65°; C13-S14-N15-H28 130° | 0.079 |